**Molecules in contact (computed, gas phase, best geometry found, against the relaxed molecules far apart, from a machine-learned potential, ±0.1 kcal/mol)**

| pair | energy gained on contact (kcal/mol) | closest contact |
| --- | --- | --- |
| CC/N=N/C with C=C | 2.8 | H···H 2.70 Å |
| CO with c1ccccc1 | 4.1 | H···C 2.57 Å |
| CC[C@@H](C)OC with FC(F)F | 4.2 | O···H 2.21 Å |
| OC1=NNCC1 with C#N | 6.9 | N···H 2.07 Å |
| O=CC(=O)F with CCO | 7.1 | C···O 2.64 Å |
| O[C@@H](Br)CCl with C1CO1 | 8.5 | H···O 1.77 Å |
| C[N+](C)(C)C with Fc1ccccc1 | 9.0 | H···F 2.56 Å |
| CCCC(=O)S with F | 9.8 | O···H 1.66 Å |